## Computed tautomeric equilibria (isolated molecules, 298.15 K, ±0.7 kcal/mol)

| tautomer A | tautomer B | ΔH (A to B) (kcal/mol) | ΔG (A to B) (kcal/mol) |
| --- | --- | --- | --- |
| COc1cc(-c2ccccc2)cc(=O)[nH]1 | COc1cc(-c2ccccc2)cc(O)n1 | -4.3 | -4.3 |